**Bond strengths (computed, gas phase, 298.15 K, from a machine-learned potential, ±0.5 kcal/mol)**

COC(=O)c1ccnc(C#N)n1

bond	radicals formed	bond dissociation enthalpy (kcal/mol)
C-O	[CH3] (methyl radical) + N#Cc1nccc(C([O])=O)n1	90.5
C-O	C[O] (methoxy radical) + N#Cc1nccc([C]=O)n1	102.6
C-C	CO[C]=O + N#Cc1n[c]ccn1	99.3
C-C	COC(=O)c1ccn[c]n1 + [C]#N	124.6
C-H	[CH2]OC(=O)c1ccnc(C#N)n1 + [H] (hydrogen atom)	99.7
C-H	COC(=O)c1[c]cnc(C#N)n1 + [H] (hydrogen atom)	117.0
C-H	COC(=O)c1c[c]nc(C#N)n1 + [H] (hydrogen atom)	108.5

CC(C)c1cc(CO)ccn1

bond	radicals formed	bond dissociation enthalpy (kcal/mol)
C-C	[CH3] (methyl radical) + C[CH]c1cc(CO)ccn1	77.5
C-C	C[CH]C (isopropyl radical) + OCc1c[c]ncc1	98.0
C-C	CC(C)c1c[c]ccn1 + [CH2]O	98.5
C-O	[CH2]c1ccnc(C(C)C)c1 + [OH] (hydroxyl radical)	81.9
C-H	[CH2]C(C)c1cc(CO)ccn1 + [H] (hydrogen atom)	102.3
C-H	C[C](C)c1cc(CO)ccn1 + [H] (hydrogen atom)	86.5
C-H	CC(C)c1[c]c(CO)ccn1 + [H] (hydrogen atom)	112.9
C-H	CC(C)c1cc([CH]O)ccn1 + [H] (hydrogen atom)	82.9
O-H	CC(C)c1cc(C[O])ccn1 + [H] (hydrogen atom)	105.0
C-H	CC(C)c1cc(CO)[c]cn1 + [H] (hydrogen atom)	113.4
C-H	CC(C)c1cc(CO)c[c]n1 + [H] (hydrogen atom)	106.8